Tautomeric equilibria, computed (isolated molecules, 298.15 K, ±1.4 to 4 kJ/mol):

tautomer A: tautomer B; ΔH (A to B) (kJ/mol); ΔG (A to B) (kJ/mol)
- CS(=O)C1CC1=O: CS(=O)C1C=C1O; 80; 79
- CS(=O)C1CC1=O: CS(=O)C1=C(O)C1; 97; 93
- C#CCP(CNC(=O)Nc1ccco1)c1sc(S)nc1SCC#N: C#CCP(CN=C(O)N=C1CC=CO1)c1sc(S)nc1SCC#N; 110; 103
- C#CCP(CNC(=O)Nc1ccco1)c1sc(S)nc1SCC#N: C#CCP(CNC(O)=Nc1ccco1)c1sc(=S)[nH]c1SCC#N; 39; 33
- C#CCP(CNC(=O)Nc1ccco1)c1sc(S)nc1SCC#N: C#CCP(CNC(=O)Nc1ccco1)c1sc(=S)[nH]c1SCC#N; 15; 8
- C#CCP(CNC(=O)Nc1ccco1)c1sc(S)nc1SCC#N: C#CCP(CNC(=O)N=C1CC=CO1)c1sc(S)nc1SCC#N; 27; 20
- Cc1cc2ccc(C(N)=O)cc2o1: Cc1cc2ccc(C(=N)O)cc2o1; 47; 48
- CC(=O)C1CC(O)OC1=O: CC(O)=C1CC(O)OC1=O; 8; 7
- CC(=O)C1CC(O)OC1=O: C=C(O)C1=C(O)OC(O)C1; 125; 123
- CC(=O)C1CC(O)OC1=O: CC(=O)C1=C(O)OC(O)C1; 44; 41
- CC(=O)C1CC(O)OC1=O: C=C(O)C1CC(O)OC1=O; 52; 53
- CC(=O)c1ccc(C(F)(F)F)s1: C=C(O)c1ccc(C(F)(F)F)s1; 52; 53
- CC1CCN(S(C)(=O)=O)C(=O)C1: CC1C=C(O)N(S(C)(=O)=O)CC1; 65; 67
- CC(=O)ON1CCC(C#N)C1: C=C(O)ON1CCC(C#N)C1; 99; 100
- CC(=O)NC(O)C(=O)OCC(N)=O: CC(=O)NC(O)=C(O)OC=C(N)O; 202; 202
- CC(=O)NC(O)C(=O)OCC(N)=O: CC(O)=NC(O)=C(O)OC=C(N)O; 243; 242
- CC(=O)NC(O)C(=O)OCC(N)=O: C=C(O)N=C(O)C(O)OCC(N)=O; 152; 159
- CC(=O)NC(O)C(=O)OCC(N)=O: C=C(O)NC(=O)C(O)OCC(N)=O; 89; 92
- CC(CCO)C(=O)O: CC(CCO)=C(O)O; 90; 88
- C#CC1CC(=O)N(C(=O)OC)C1: C#CC1C=C(O)N(C(=O)OC)C1; 67; 68
- C=C(C)CC(=O)OO[N+](=O)[O-]: C=C(C)C=C(O)OO[N+](=O)[O-]; 81; 82
- NCc1nnoc1N: N=c1o[nH]nc1CN; 82; 82